Conformers, calculated (isolated molecules, atoms numbered as in the SMILES, hydrogens last, machine-learned potential, ±0.4 kJ/mol):

Cc1nc(O)c[nH]1:

conformer: shape; relative energy (kJ/mol)
- 1: N3-C4-O5-H11 0°; 0.0
- 2: N3-C4-O5-H11 -178°; 14.8

FC(F)(F)c1c[nH]cn1:

- 1: F1-C2-C5-C6 0°; 0.0
- 2: F1-C2-C5-C6 179°; 6.8